Computed bonds broken and formed (gas phase, 298.15 K, bond dissociation enthalpies in kcal/mol, machine-learned potential, ±0.5 kcal/mol)

COC(CBr)=NCC=O + Cl -> COC(CCl)=NCC=O + Br: ΔH 2.9 kcal/mol
  broken: C-Br in COC(CBr)=NCC=O 62.2, Cl-H in Cl 103.0
  formed: C-Cl in COC(CCl)=NCC=O 75.1, Br-H in Br 87.2